**Bond strengths (computed, isolated molecules, 298.15 K, ±2 kJ/mol)**

C#Cc1cocc1CN:

bond: radicals formed | bond dissociation enthalpy (kJ/mol)
- C-C: [C]#C + NCc1[c]coc1 | 618
- C-H: [C]#Cc1cocc1CN + hydrogen atom, [H] | 538
- C-H: C#Cc1[c]occ1CN + hydrogen atom, [H] | 503
- C-H: C#Cc1co[c]c1CN + hydrogen atom, [H] | 503
- C-C: C#Cc1[c]coc1 + [CH2]N | 438
- N-H: C#Cc1cocc1C[NH] + hydrogen atom, [H] | 423
- C-H: C#Cc1cocc1[CH]N + hydrogen atom, [H] | 346
- C-N: C#Cc1cocc1[CH2] + amino radical, [NH2] | 313

C#Cc1cocc1CO:

- C-C: [C]#C + OCc1[c]coc1 | 615
- C-H: [C]#Cc1cocc1CO + hydrogen atom, [H] | 534
- C-H: C#Cc1[c]occ1CO + hydrogen atom, [H] | 504
- C-H: C#Cc1co[c]c1CO + hydrogen atom, [H] | 502
- C-C: C#Cc1[c]coc1 + [CH2]O | 449
- O-H: C#Cc1cocc1C[O] + hydrogen atom, [H] | 439
- C-H: C#Cc1cocc1[CH]O + hydrogen atom, [H] | 353
- C-O: C#Cc1cocc1[CH2] + hydroxyl radical, [OH] | 341

C#Cc1cocc1F:

- C-C: [C]#C + Fc1[c]coc1 | 615
- C-H: [C]#Cc1cocc1F + hydrogen atom, [H] | 547
- C-F: C#Cc1[c]coc1 + fluorine atom, [F] | 532
- C-H: C#Cc1co[c]c1F + hydrogen atom, [H] | 511
- C-H: C#Cc1[c]occ1F + hydrogen atom, [H] | 505